## Geometry (computed, isolated molecules, Å, at the energy minimum)

39
C14H17N5O3
H 0.6892 -3.8619 1.1474
C 0.4289 -0.4683 0.4369
H -1.3178 -2.2336 -2.4692
C 0.5898 -1.9922 0.1507
H -0.6074 -3.1568 3.1762
O -0.4857 -2.4517 -0.6463
O 1.9382 0.2136 -4.0602
N -1.2612 1.9313 -0.9390
C 2.5962 0.3873 1.7401
C -0.8250 -0.2467 1.3072
H -1.7060 -0.5044 0.7161
H 2.1588 -0.6085 -1.6897
H 0.4465 -2.0105 -2.4255
O -2.7724 4.9865 -0.3635
H 1.4844 -2.5422 2.0029
C 1.4226 0.7690 -3.1215
C 1.6167 0.0134 1.1438
C -0.4948 -1.8046 -1.9065
C -1.5769 3.2547 -0.5825
N -0.6796 -0.3834 -1.8151
C -0.6568 -2.5735 2.2566
H 3.4578 0.7219 2.2634
N -0.0821 1.6493 -0.6499
H 1.5309 -2.1503 -0.3894
H -1.5289 -2.9188 1.6989
H -1.6212 -0.1396 -1.5373
C -0.8038 -1.0926 2.5764
C 0.5976 -2.8124 1.4267
N -2.7769 3.7090 -0.8166
C 1.6333 0.3431 -1.6923
N -1.5457 5.3315 0.1629
H -0.8978 0.8080 1.5698
H 0.0279 -0.7698 3.2077
H 0.7729 1.6472 -3.2743
C -0.8017 4.2753 0.0344
H -1.7207 -0.9110 3.1378
H 2.2613 1.0768 -1.1855
H 0.2198 4.2546 0.3662
C 0.2899 0.2600 -0.9576

Structure: C#C[C@]12CCCC[C@H]1OCN[C@@]2(CC=O)/N=N/c1cnon1

15
C4H7FO2S
H 1.0772 1.7030 0.3485
C -0.0809 -0.4627 -0.9100
O 1.1277 -1.5814 0.8128
C 0.9072 1.3945 1.3783
C -0.0995 -1.0253 0.4909
O 0.9758 -0.2173 -1.4529
F -2.4494 -0.7385 -0.9752
S -0.5834 0.3969 1.5451
H -0.9000 -1.7485 0.6257
H 1.7670 0.8469 1.7542
H 1.7590 -1.2193 0.1752
C -1.3838 -0.1225 -1.5942
H -1.3313 -0.4580 -2.6284
H -1.5327 0.9561 -1.5635
H 0.7470 2.2761 1.9936

Structure: CS[C@H](O)C(=O)CF

35
C15H16BrNOS
H 0.2197 1.9248 3.5227
C 0.6914 -2.2190 -0.6806
H 2.0240 -5.0144 0.7261
Br -0.5713 -1.7277 -3.1956
H -2.9717 2.8287 0.8651
C 1.5381 -4.3921 -0.0111
C -0.6652 1.9096 1.5339
C 0.5026 -4.1321 -2.1707
C 0.3664 1.4618 2.5505
H 1.2936 -5.9805 -1.4399
H 1.6324 -2.6179 1.1967
C 0.4742 -0.8416 -0.3837
C 0.0852 1.7477 0.2023
N 1.3232 2.4199 0.5583
C 1.3207 -3.0500 0.2567
H -0.8466 2.9876 1.6398
H 0.1787 -4.5395 -3.1167
H 2.3610 1.0071 1.7955
O -1.8833 1.2224 1.5539
H -0.8161 3.4781 -0.6128
H 2.2248 2.6425 2.4498
S -0.0060 2.4117 -2.5234
H 2.0403 2.2726 -0.1389
C -2.1488 1.7784 -0.8348
C 0.2801 0.3210 -0.1108
C -0.7591 2.4191 -0.8753
H -3.6656 1.2184 0.6035
C 1.7026 1.8744 1.8840
H -0.0106 1.0789 -2.6684
C -2.7448 1.7956 0.5736
C 1.1288 -4.9345 -1.2253
H -2.8187 2.3089 -1.5119
H 0.3021 0.3814 2.6668
C 0.2883 -2.7889 -1.8941
H -2.0707 0.7477 -1.1852

Structure: S[C@H]1CCO[C@H]2CCN[C@]12C#Cc1ccccc1Br

27
C8H14F3NO
C 0.2224 0.0180 1.4073
H 2.5650 2.4980 0.9796
C 0.8584 1.2083 0.6600
H 0.3632 3.2249 0.0843
H -1.7959 -3.4604 -0.5471
C 2.0895 1.6390 1.4543
H -2.7012 -1.9298 -0.5009
C -1.4901 -2.2100 -2.2206
O -2.0718 -0.0521 0.6979
H -0.1200 0.3549 2.3861
H 0.1989 -2.1242 0.0374
H 2.8242 0.8340 1.5099
F -2.4228 -2.8375 -2.9404
H 0.4274 0.5100 -1.3582
H -1.0122 2.1120 0.0127
C 1.2845 0.7885 -0.7451
F -0.2989 -2.7224 -2.5697
C -0.9732 -0.5743 0.7006
C -0.1190 2.3778 0.5739
H 1.7967 1.6123 -1.2427
C -1.7464 -2.3906 -0.7423
H -0.4331 2.6936 1.5695
H 0.9856 -0.7487 1.5627
N -0.7347 -1.7577 0.0522
H 1.8170 1.9232 2.4716
F -1.4864 -0.9273 -2.5805
H 1.9728 -0.0594 -0.7123

Structure: CC(C)(C)CC(=O)NCC(F)(F)F